Conformers (calculated, isolated molecules, atoms numbered as in the SMILES, hydrogens last, machine-learned potential, ±0.4 kJ/mol):

C=C/C=C\C(=O)CCO

conformer: shape | ΔE (kJ/mol)
1: C1-C2-C3-C4 180°; C3-C4-C5-O6 3°; C4-C5-C7-C8 -176°; C5-C7-C8-O9 -63°; C7-C8-O9-H19 65°; hydrogen bond O9-H···O6 2.13 Å | 0.00
2: C1-C2-C3-C4 178°; C3-C4-C5-O6 176°; C4-C5-C7-C8 -174°; C5-C7-C8-O9 -65°; C7-C8-O9-H19 67°; hydrogen bond O9-H···O6 2.13 Å | 8.59
3: C1-C2-C3-C4 180°; C3-C4-C5-O6 0°; C4-C5-C7-C8 180°; C5-C7-C8-O9 -180°; C7-C8-O9-H19 180° | 10.98

NC[C@](N)(O)F

1: H7-N1-C2-C3 -163°; N1-C2-C3-N4 174°; C2-C3-N4-H11 72°; C2-C3-O5-H13 -36°; hydrogen bond O5-H···N1 2.13 Å | 0.00
2: H7-N1-C2-C3 -161°; N1-C2-C3-N4 173°; C2-C3-N4-H11 -80°; C2-C3-O5-H13 -34°; hydrogen bond O5-H···N1 2.08 Å | 5.67
3: H7-N1-C2-C3 -169°; N1-C2-C3-N4 57°; C2-C3-N4-H11 77°; C2-C3-O5-H13 162° | 7.88
4: H7-N1-C2-C3 -73°; N1-C2-C3-N4 -57°; C2-C3-N4-H11 53°; C2-C3-O5-H13 172° | 10.84
5: H7-N1-C2-C3 -165°; N1-C2-C3-N4 174°; C2-C3-N4-H11 44°; C2-C3-O5-H13 -34°; hydrogen bond O5-H···N1 2.11 Å | 12.66

CP(C)[C@H]1C[C@@H](OCN2CCCCCC2)Cc2c[nH]cc21

1: C1-P2-C4-C5 48°; C5-C6-O7-C8 -92°; C6-O7-C8-N9 76°; O7-C8-N9-C10 -171° | 0.00
2: C1-P2-C4-C5 50°; C5-C6-O7-C8 -87°; C6-O7-C8-N9 -70°; O7-C8-N9-C10 -67° | 2.35
3: C1-P2-C4-C5 49°; C5-C6-O7-C8 -82°; C6-O7-C8-N9 -67°; O7-C8-N9-C10 -67° | 2.59
4: C1-P2-C4-C5 179°; C5-C6-O7-C8 -84°; C6-O7-C8-N9 174°; O7-C8-N9-C10 65° | 6.75
5: C1-P2-C4-C5 -80°; C5-C6-O7-C8 -175°; C6-O7-C8-N9 60°; O7-C8-N9-C10 -170° | 8.34

C[C@H](N)CCCl

1: C1-C2-N3-H11 -51°; C1-C2-C4-C5 -173°; C2-C4-C5-Cl6 69° | 0.00
2: C1-C2-N3-H11 61°; C1-C2-C4-C5 -174°; C2-C4-C5-Cl6 179° | 2.01
3: C1-C2-N3-H11 177°; C1-C2-C4-C5 -59°; C2-C4-C5-Cl6 -61° | 3.05
4: C1-C2-N3-H11 171°; C1-C2-C4-C5 59°; C2-C4-C5-Cl6 176° | 4.51
5: C1-C2-N3-H11 178°; C1-C2-C4-C5 -59°; C2-C4-C5-Cl6 -61° | 5.32

CN([C@H]1CCC[C@H]2OCC[C@@H]21)[C@H]1CC[C@H]1N[C@H]1CCCS1

1: C1-N2-C3-C4 -60°; C1-N2-C12-C13 -180°; C14-C15-N16-C17 -107°; C15-N16-C17-C18 -180°; N2 on C3 equatorial; O8 on C7 equatorial; C10 on C11 equatorial; hydrogen bond N16-H···N2 2.19 Å | 0.00
2: C1-N2-C3-C4 88°; C1-N2-C12-C13 53°; C14-C15-N16-C17 -111°; C15-N16-C17-C18 76°; N2 on C3 equatorial; O8 on C7 equatorial; C10 on C11 equatorial | 18.47

C=C(C)CC(=O)SCc1cccs1

1: C1-C2-C4-C5 119°; C2-C4-C5-O6 -69°; C4-C5-S7-C8 -171°; C5-S7-C8-C9 80°; S7-C8-C9-C10 -94° | 0.00
2: C1-C2-C4-C5 -115°; C2-C4-C5-O6 -86°; C4-C5-S7-C8 180°; C5-S7-C8-C9 -85°; S7-C8-C9-C10 93° | 0.64
3: C1-C2-C4-C5 116°; C2-C4-C5-O6 -38°; C4-C5-S7-C8 173°; C5-S7-C8-C9 -82°; S7-C8-C9-C10 96° | 1.87
4: C1-C2-C4-C5 -105°; C2-C4-C5-O6 -75°; C4-C5-S7-C8 -177°; C5-S7-C8-C9 -178°; S7-C8-C9-C10 -98° | 4.50
5: C1-C2-C4-C5 -112°; C2-C4-C5-O6 -138°; C4-C5-S7-C8 176°; C5-S7-C8-C9 -175°; S7-C8-C9-C10 -99° | 4.57